Calculated conformers (isolated molecules, atoms numbered as in the SMILES, hydrogens last, ±0.004 eV)

O=C(c1cccnc1)[C@@]1([C@@H](O)c2ccccc2)CC[C@H]1B(O)O

conformer  shape                                                                                               relative energy (eV)
1          O1-C2-C3-C4 18°; O1-C2-C9-C10 79°; C2-C9-C10-O11 63°; C9-C10-O11-H29 -75°; C9-C10-C12-C13 92°       0.000
2          O1-C2-C3-C4 -155°; O1-C2-C9-C10 78°; C2-C9-C10-O11 60°; C9-C10-O11-H29 -177°; C9-C10-C12-C13 94°    0.042
3          O1-C2-C3-C4 18°; O1-C2-C9-C10 80°; C2-C9-C10-O11 60°; C9-C10-O11-H29 -179°; C9-C10-C12-C13 94°      0.045
4          O1-C2-C3-C4 -15°; O1-C2-C9-C10 116°; C2-C9-C10-O11 -178°; C9-C10-O11-H29 177°; C9-C10-C12-C13 -85°  0.052
5          O1-C2-C3-C4 15°; O1-C2-C9-C10 -115°; C2-C9-C10-O11 52°; C9-C10-O11-H29 180°; C9-C10-C12-C13 94°     0.128

O=C(c1cccnc1)[C@@]1([C@H](O)c2ccccc2)CC[C@H]1B(O)O

conformer  shape                                                                                              relative energy (eV)
1          O1-C2-C3-C4 -5°; O1-C2-C9-C10 106°; C2-C9-C10-O11 64°; C9-C10-O11-H29 -177°; C9-C10-C12-C13 79°    0.000
2          O1-C2-C3-C4 18°; O1-C2-C9-C10 76°; C2-C9-C10-O11 -175°; C9-C10-O11-H29 -177°; C9-C10-C12-C13 89°   0.000
3          O1-C2-C3-C4 -4°; O1-C2-C9-C10 101°; C2-C9-C10-O11 70°; C9-C10-O11-H29 -175°; C9-C10-C12-C13 80°    0.012
4          O1-C2-C3-C4 0°; O1-C2-C9-C10 99°; C2-C9-C10-O11 68°; C9-C10-O11-H29 -175°; C9-C10-C12-C13 -101°    0.012
5          O1-C2-C3-C4 49°; O1-C2-C9-C10 -164°; C2-C9-C10-O11 175°; C9-C10-O11-H29 -172°; C9-C10-C12-C13 48°  0.310

O=C(c1cccnc1)C1CCCCC1

conformer  shape                                                      relative energy (eV)
1          O1-C2-C3-C4 -180°; O1-C2-C9-C10 -99°; C2 on C9 equatorial  0.000
2          O1-C2-C3-C4 -3°; O1-C2-C9-C10 22°                          0.211
3          O1-C2-C3-C4 -9°; O1-C2-C9-C10 -16°                         0.211
4          O1-C2-C3-C4 -3°; O1-C2-C9-C10 24°                          0.216
5          O1-C2-C3-C4 174°; O1-C2-C9-C10 24°                         0.244

O=C(c1cccnc1)[C@@H]1CCCC[C@@H]2CCOC[C@@H]21

conformer  shape                                                                        relative energy (eV)
1          O1-C2-C3-C4 1°; O1-C2-C9-C10 26°; C13 on C14 axial; C9 on C19 equatorial     0.000
2          O1-C2-C3-C4 176°; O1-C2-C9-C10 103°; C13 on C14 axial; C9 on C19 equatorial  0.067
3          O1-C2-C3-C4 -156°; O1-C2-C9-C10 44°; C13 on C14 equatorial; C9 on C19 axial  0.103
4          O1-C2-C3-C4 -9°; O1-C2-C9-C10 115°                                           0.149
5          O1-C2-C3-C4 -155°; O1-C2-C9-C10 49°; C13 on C14 equatorial; C9 on C19 axial  0.157

O=C(c1cccnc1)[C@@H]1CCCC[C@H]2CCOC[C@H]21

conformer  shape                                                                        relative energy (eV)
1          O1-C2-C3-C4 154°; O1-C2-C9-C10 64°; C13 on C14 equatorial; C9 on C19 axial   0.000
2          O1-C2-C3-C4 3°; O1-C2-C9-C10 95°; C13 on C14 equatorial; C9 on C19 axial     0.001
3          O1-C2-C3-C4 -175°; O1-C2-C9-C10 94°; C13 on C14 equatorial; C9 on C19 axial  0.030
4          O1-C2-C3-C4 -164°; O1-C2-C9-C10 55°; C13 on C14 equatorial; C9 on C19 axial  0.058

O=C(c1cccnc1)[C@@H]1CCc2cccnc2CC1

conformer  shape                                relative energy (eV)
1          O1-C2-C3-C4 5°; O1-C2-C9-C10 23°     0.000
2          O1-C2-C3-C4 -3°; O1-C2-C9-C10 101°   0.010
3          O1-C2-C3-C4 -173°; O1-C2-C9-C10 22°  0.035
4          O1-C2-C3-C4 15°; O1-C2-C9-C10 14°    0.041
5          O1-C2-C3-C4 -15°; O1-C2-C9-C10 115°  0.057